Bonds broken and formed (computed, isolated molecules, 298.15 K, bond dissociation enthalpies in kcal/mol, ±0.5 kcal/mol)

CC(C#N)S(C)(=O)=O + C (methane) -> CC (ethane) + CS(=O)(=O)CC#N; broken C-C in CC(C#N)S(C)(=O)=O 86.7, C-H in C (methane) 104.7; formed C-C in CC (ethane) 90.0, C-H in CS(=O)(=O)CC#N 96.0; ΔH 191.4 - 186.0 = 5.4 kcal/mol